**Bond strengths, computed (isolated molecules, 298.15 K, some bonds left out, machine-learned potential, ±1.9 kJ/mol)**

Nc1cccnc1O:

| bond | radicals formed | bond dissociation enthalpy (kJ/mol) |
| --- | --- | --- |
| C-N | [NH2] + Oc1[c]cccn1 | 445 |
| C-O | Nc1[c]nccc1 + [OH] | 479 |
| N-H | [NH]c1cccnc1O + [H] | 372 |
| C-H | Nc1[c]ccnc1O + [H] | 474 |
| C-H | Nc1c[c]cnc1O + [H] | 478 |
| C-H | Nc1cc[c]nc1O + [H] | 460 |
| O-H | Nc1cccnc1[O] + [H] | 356 |

CC#CCC(=O)OOC:

| bond | radicals formed | bond dissociation enthalpy (kJ/mol) |
| --- | --- | --- |
| C-C | [CH3] + [C]#CCC(=O)OOC | 530 |
| C-C | [C]#CC + [CH2]C(=O)OOC | 495 |
| C-O | CC#CC[C]=O + CO[O] | 321 |
| O-O | CC#CCC([O])=O + C[O] | 150 |
| C-O | CC#CCC(=O)O[O] + [CH3] | 311 |
| C-H | [CH2]C#CCC(=O)OOC + [H] | 382 |
| C-H | CC#C[CH]C(=O)OOC + [H] | 353 |

COCBr:

| bond | radicals formed | bond dissociation enthalpy (kJ/mol) |
| --- | --- | --- |
| C-O | [CH3] + [O]CBr | 353 |
| C-O | C[O] + [CH2]Br | 365 |
| C-Br | [CH2]OC + [Br] | 290 |
| C-H | [CH2]OCBr + [H] | 412 |
| C-H | CO[CH]Br + [H] | 405 |

CN(C)C(O)CC=O:

| bond | radicals formed | bond dissociation enthalpy (kJ/mol) |
| --- | --- | --- |
| C-N | [CH3] + C[N]C(O)CC=O | 334 |
| C-N | C[N]C + O=CC[CH]O | 334 |
| C-O | CN(C)[CH]CC=O + [OH] | 386 |
| C-C | CN(C)[CH]O + [CH2]C=O | 332 |
| C-C | [CH2]C(O)N(C)C + [CH]=O | 357 |
| C-H | [CH2]N(C)C(O)CC=O + [H] | 394 |
| C-H | CN(C)[C](O)CC=O + [H] | 388 |
| O-H | CN(C)C([O])CC=O + [H] | 451 |
| C-H | CN(C)C(O)[CH]C=O + [H] | 387 |
| C-H | CN(C)C(O)C[C]=O + [H] | 377 |

OB(O)c1cncnn1:

| bond | radicals formed | bond dissociation enthalpy (kJ/mol) |
| --- | --- | --- |
| B-O | [OH] + O[B]c1cncnn1 | 618 |
| C-B | O[B]O + [c]1cncnn1 | 461 |
| O-H | [O]B(O)c1cncnn1 + [H] | 464 |
| C-H | OB(O)c1[c]ncnn1 + [H] | 442 |
| C-H | OB(O)c1cn[c]nn1 + [H] | 459 |

COCOC(=O)C(N)O:

| bond | radicals formed | bond dissociation enthalpy (kJ/mol) |
| --- | --- | --- |
| C-O | [CH3] + NC(O)C(=O)OC[O] | 351 |
| C-O | C[O] + [CH2]OC(=O)C(N)O | 376 |
| C-O | COC[O] + NC(O)[C]=O | 413 |
| C-C | COCO[C]=O + N[CH]O | 366 |
| C-N | COCOC(=O)[CH]O + [NH2] | 318 |
| C-O | COCOC(=O)[CH]N + [OH] | 338 |
| C-H | [CH2]OCOC(=O)C(N)O + [H] | 412 |
| C-H | CO[CH]OC(=O)C(N)O + [H] | 413 |
| C-H | COCOC(=O)[C](N)O + [H] | 331 |
| N-H | COCOC(=O)C([NH])O + [H] | 429 |
| O-H | COCOC(=O)C(N)[O] + [H] | 460 |

O=C=NCF:

| bond | radicals formed | bond dissociation enthalpy (kJ/mol) |
| --- | --- | --- |
| C-N | [N]=C=O + [CH2]F | 395 |
| C-F | [CH2]N=C=O + [F] | 450 |
| C-H | O=C=N[CH]F + [H] | 399 |

CCC(Br)C=O:

| bond | radicals formed | bond dissociation enthalpy (kJ/mol) |
| --- | --- | --- |
| C-C | [CH3] + [CH2]C(Br)C=O | 369 |
| C-C | [CH2]C + O=C[CH]Br | 341 |
| C-Br | CC[CH]C=O + [Br] | 253 |
| C-C | CC[CH]Br + [CH]=O | 339 |
| C-H | [CH2]CC(Br)C=O + [H] | 426 |
| C-H | C[CH]C(Br)C=O + [H] | 400 |
| C-H | CC[C](Br)C=O + [H] | 364 |
| C-H | CCC(Br)[C]=O + [H] | 375 |